Reaction enthalpies from bond strengths, computed (isolated molecules, 298.15 K, bond dissociation enthalpies in kcal/mol, from a machine-learned potential, ±0.5 kcal/mol):

CC(=O)C1COC(N)C1 + hydrogen chloride (Cl) → acetyl chloride (CC(=O)Cl) + NC1CCCO1
Broken: C-C in CC(=O)C1COC(N)C1 81.9, Cl-H in hydrogen chloride (Cl) 103.0
Formed: C-Cl in acetyl chloride (CC(=O)Cl) 84.2, C-H in NC1CCCO1 97.8
ΔH = 184.9 - 182.0 = 2.9 kcal/mol

C1=CC1c1cccs1 + hydrogen chloride (Cl) → Clc1ccsc1C1C=C1 + hydrogen ([H][H])
Broken: C-H in C1=CC1c1cccs1 115.7, Cl-H in hydrogen chloride (Cl) 103.0
Formed: C-Cl in Clc1ccsc1C1C=C1 97.7, H-H in hydrogen ([H][H]) 104.1
ΔH = 218.7 - 201.8 = 16.9 kcal/mol

O=Cc1ccccc1S + chloromethane (CCl) → methane (C) + O=Cc1cccc(Cl)c1S
Broken: H-C in O=Cc1ccccc1S 113.6, C-Cl in chloromethane (CCl) 83.6
Formed: H-C in methane (C) 104.7, C-Cl in O=Cc1cccc(Cl)c1S 96.6
ΔH = 197.2 - 201.3 = -4.1 kcal/mol

CC(C)(Cl)CC1CC1 + hydrogen chloride (Cl) → CC(C)(Cl)CC1(Cl)CC1 + hydrogen ([H][H])
Broken: C-H in CC(C)(Cl)CC1CC1 106.1, Cl-H in hydrogen chloride (Cl) 103.0
Formed: C-Cl in CC(C)(Cl)CC1(Cl)CC1 88.8, H-H in hydrogen ([H][H]) 104.1
ΔH = 209.1 - 192.9 = 16.2 kcal/mol